Conformers (computed, gas phase, atoms numbered as in the SMILES, hydrogens last, ±0.4 kJ/mol)

N#CCCSCB(O)O:

conformer: shape | energy above the lowest (kJ/mol)
1: C2-C3-C4-S5 179°; C3-C4-S5-C6 73°; C4-S5-C6-B7 68°; S5-C6-B7-O8 -159°; C6-B7-O8-H16 -178° | 0.00
2: C2-C3-C4-S5 -179°; C3-C4-S5-C6 -75°; C4-S5-C6-B7 -69°; S5-C6-B7-O8 161°; C6-B7-O8-H16 -1° | 11.44
3: C2-C3-C4-S5 -68°; C3-C4-S5-C6 117°; C4-S5-C6-B7 -62°; S5-C6-B7-O8 -85°; C6-B7-O8-H16 162° | 11.80
4: C2-C3-C4-S5 -180°; C3-C4-S5-C6 -72°; C4-S5-C6-B7 -175°; S5-C6-B7-O8 -7°; C6-B7-O8-H16 180° | 21.33

N#CCCSCC#N:

1: C2-C3-C4-S5 58°; C3-C4-S5-C6 62°; C4-S5-C6-C7 49° | 0.00
2: C2-C3-C4-S5 176°; C3-C4-S5-C6 69°; C4-S5-C6-C7 53° | 1.32
3: C2-C3-C4-S5 64°; C3-C4-S5-C6 96°; C4-S5-C6-C7 -55° | 2.48
4: C2-C3-C4-S5 -179°; C3-C4-S5-C6 -179°; C4-S5-C6-C7 61° | 3.40
5: C2-C3-C4-S5 -67°; C3-C4-S5-C6 -178°; C4-S5-C6-C7 58° | 3.78

N#CCCSCC(F)(F)F:

1: C2-C3-C4-S5 65°; C3-C4-S5-C6 -90°; C4-S5-C6-C7 -84°; S5-C6-C7-F8 -179° | 0.00
2: C2-C3-C4-S5 176°; C3-C4-S5-C6 104°; C4-S5-C6-C7 -76°; S5-C6-C7-F8 66° | 4.23
3: C2-C3-C4-S5 -54°; C3-C4-S5-C6 -52°; C4-S5-C6-C7 -69°; S5-C6-C7-F8 65° | 4.47
4: C2-C3-C4-S5 179°; C3-C4-S5-C6 -170°; C4-S5-C6-C7 -81°; S5-C6-C7-F8 -180° | 4.71
5: C2-C3-C4-S5 175°; C3-C4-S5-C6 75°; C4-S5-C6-C7 -106°; S5-C6-C7-F8 -58° | 5.27

N#CCCSCCCO:

1: C2-C3-C4-S5 -66°; C3-C4-S5-C6 85°; C4-S5-C6-C7 -117°; S5-C6-C7-C8 172°; C6-C7-C8-O9 -56°; hydrogen bond O9-H···N1 2.19 Å | 0.00
2: C2-C3-C4-S5 -56°; C3-C4-S5-C6 -64°; C4-S5-C6-C7 132°; S5-C6-C7-C8 -62°; C6-C7-C8-O9 -58° | 0.67
3: C2-C3-C4-S5 180°; C3-C4-S5-C6 -78°; C4-S5-C6-C7 -95°; S5-C6-C7-C8 63°; C6-C7-C8-O9 56° | 3.56
4: C2-C3-C4-S5 65°; C3-C4-S5-C6 -92°; C4-S5-C6-C7 -95°; S5-C6-C7-C8 61°; C6-C7-C8-O9 55° | 3.90
5: C2-C3-C4-S5 60°; C3-C4-S5-C6 60°; C4-S5-C6-C7 58°; S5-C6-C7-C8 57°; C6-C7-C8-O9 -77° | 5.47

N#CCCSCCN:

1: C2-C3-C4-S5 178°; C3-C4-S5-C6 -75°; C4-S5-C6-C7 119°; S5-C6-C7-N8 -62°; C6-C7-N8-H17 -172° | 0.00
2: C2-C3-C4-S5 -68°; C3-C4-S5-C6 147°; C4-S5-C6-C7 -89°; S5-C6-C7-N8 61°; C6-C7-N8-H17 -81° | 0.37
3: C2-C3-C4-S5 -73°; C3-C4-S5-C6 80°; C4-S5-C6-C7 63°; S5-C6-C7-N8 61°; C6-C7-N8-H17 -57° | 1.64
4: C2-C3-C4-S5 178°; C3-C4-S5-C6 173°; C4-S5-C6-C7 71°; S5-C6-C7-N8 63°; C6-C7-N8-H17 -61° | 2.59
5: C2-C3-C4-S5 -179°; C3-C4-S5-C6 98°; C4-S5-C6-C7 -67°; S5-C6-C7-N8 -61°; C6-C7-N8-H17 177° | 3.24

N#CCCSCCO:

1: C2-C3-C4-S5 66°; C3-C4-S5-C6 -129°; C4-S5-C6-C7 79°; S5-C6-C7-O8 -71°; C6-C7-O8-H17 109°; hydrogen bond O8-H···N1 2.19 Å | 0.00
2: C2-C3-C4-S5 179°; C3-C4-S5-C6 -79°; C4-S5-C6-C7 -76°; S5-C6-C7-O8 -59°; C6-C7-O8-H17 53° | 1.48
3: C2-C3-C4-S5 180°; C3-C4-S5-C6 96°; C4-S5-C6-C7 -64°; S5-C6-C7-O8 -54°; C6-C7-O8-H17 38° | 3.27
4: C2-C3-C4-S5 180°; C3-C4-S5-C6 -175°; C4-S5-C6-C7 -74°; S5-C6-C7-O8 -59°; C6-C7-O8-H17 52° | 3.28
5: C2-C3-C4-S5 -63°; C3-C4-S5-C6 85°; C4-S5-C6-C7 139°; S5-C6-C7-O8 -64°; C6-C7-O8-H17 54° | 3.59